Distorted molecules: computed forces (eV/Å, ±0.009) and positions (Å); atoms in the order of the SMILES, hydrogens last

# C[Si](C)(C)C/C([SiH3])=N/O

Energy above the relaxed shape: 0.240 eV

atom Fx Fy Fz x y z
C1 1.768 -3.393 -1.144 2.691 1.115 0.154
Si2 -0.679 0.248 0.048 0.914 0.757 -0.098
C3 0.102 -0.012 -0.005 0.545 0.342 -1.882
C4 -0.222 -0.068 -0.007 -0.041 2.275 0.409
C5 0.097 -0.008 0.015 0.393 -0.673 1.026
C6 -0.027 0.009 -0.025 -1.024 -1.098 0.803
Si7 0.003 0.016 0.003 -1.509 -2.357 -0.522
N8 0.006 -0.008 -0.006 -1.917 -0.556 1.548
O9 -0.003 0.007 0.019 -3.201 -1.019 1.178
H10 -1.322 1.821 0.594 3.315 0.141 -0.168
H11 0.099 0.453 0.894 2.990 1.252 1.164
H12 0.184 0.923 -0.371 3.096 1.860 -0.487
H13 -0.003 -0.004 0.004 0.884 1.150 -2.534
H14 -0.005 0.001 -0.010 1.049 -0.573 -2.197
H15 -0.008 -0.001 0.022 -0.525 0.214 -2.053
H16 0.012 -0.016 -0.017 0.191 2.558 1.437
H17 0.011 0.000 -0.015 0.197 3.122 -0.235
H18 -0.014 0.055 0.013 -1.115 2.094 0.352
H19 -0.004 -0.010 0.006 1.069 -1.515 0.861
H20 -0.003 0.001 -0.010 0.519 -0.340 2.059
H21 0.000 -0.001 -0.001 -0.253 -2.798 -1.163
H22 0.004 -0.002 0.005 -2.382 -1.751 -1.541
H23 -0.005 -0.003 0.002 -2.167 -3.519 0.098
H24 0.012 -0.009 -0.014 -3.774 -0.595 1.821

# C/C=C\C=C/[S@](C)=O

Energy above the relaxed shape: 0.482 eV

atom Fx Fy Fz x y z
C1 -2.751 0.350 -1.930 0.377 -1.139 3.043
C2 -0.131 -0.409 1.979 0.802 -1.507 1.631
C3 -0.899 1.382 -0.905 0.368 -1.013 0.491
C4 -1.446 1.172 -0.507 -0.628 0.057 0.370
C5 1.925 -1.617 1.614 -1.085 0.648 -0.800
S6 1.465 -0.203 3.406 -0.415 0.183 -2.419
C7 1.785 -0.272 -0.021 0.399 1.717 -2.690
O8 -2.717 -0.187 -2.655 -1.584 0.114 -3.223
H9 -0.014 -0.429 0.054 -0.056 -1.987 3.552
H10 1.883 0.840 1.296 1.185 -0.822 3.593
H11 1.074 -0.758 -0.042 -0.430 -0.347 3.062
H12 0.407 -0.288 -0.122 1.501 -2.318 1.596
H13 0.191 -0.250 -0.448 0.770 -1.386 -0.426
H14 0.605 -0.461 -1.109 -1.123 0.415 1.318
H15 -0.086 0.111 -0.096 -1.876 1.381 -0.815
H16 -0.670 -0.080 -0.650 1.247 1.792 -1.963
H17 0.020 0.396 0.165 0.787 1.616 -3.709
H18 -0.642 0.707 -0.029 -0.257 2.544 -2.581